**Effects of one substituent, calculated (gas phase, 298.15 K, machine-learned potential, ±2 kJ/mol)**

Bond dissociation enthalpy

substituent: molecule | product | bond dissociation enthalpy (kJ/mol)
- mercapto: CC(C)NC(=O)NS | CC(C)NC(=O)[N]S + [H] | 353
- methylsulfinyl: CC(C)NC(=O)NS(C)=O | CC(C)NC(=O)[N]S(C)=O + [H] | 392
- cyclopropyl: CC(C)NC(=O)NC1CC1 | CC(C)NC(=O)[N]C1CC1 + [H] | 401
- ethyl: CCNC(=O)NC(C)C | CC[N]C(=O)NC(C)C + [H] | 423
- allyl: C=CCNC(=O)NC(C)C | C=CC[N]C(=O)NC(C)C + [H] | 425
- cyanomethyl: CC(C)NC(=O)NCC#N | CC(C)NC(=O)[N]CC#N + [H] | 426
- tert-butyl: CC(C)NC(=O)NC(C)(C)C | CC(C)NC(=O)[N]C(C)(C)C + [H] | 428
- H: CC(C)NC(N)=O | CC(C)NC([NH])=O + [H] | 448
- dihydroxyboryl: CC(C)NC(=O)NB(O)O | CC(C)NC(=O)[N]B(O)O + [H] | 485

- 4-chlorophenyl: CP(C)C1=CC(c2ccc(Cl)cc2)C1 | CP(C)C1=C[C](c2ccc(Cl)cc2)C1 + [H] | 333
- isopropenyl: C=C(C)C1C=C(P(C)C)C1 | C=C(C)[C]1C=C(P(C)C)C1 + [H] | 335
- formyl: CP(C)C1=CC(C=O)C1 | CP(C)C1=C[C](C=O)C1 + [H] | 341
- dihydroxyboryl: CP(C)C1=CC(B(O)O)C1 | CP(C)C1=C[C](B(O)O)C1 + [H] | 348
- silyl: CP(C)C1=CC([SiH3])C1 | CP(C)C1=C[C]([SiH3])C1 + [H] | 358
- dimethylphosphino: CP(C)C1=CC(P(C)C)C1 | CP(C)[C]1C=C(P(C)C)C1 + [H] | 358
- H: CP(C)C1=CCC1 | CP(C)C1=C[CH]C1 + [H] | 373
- methylsulfonyl: CP(C)C1=CC(S(C)(=O)=O)C1 | CP(C)C1=C[C](S(C)(=O)=O)C1 + [H] | 379

Hydrolysis of the C(=O)-O bond with O

substituent: molecule | product | reaction enthalpy (kJ/mol)
- nitro: CCCC(=O)OC[N+](=O)[O-] | CCCC(=O)O + O=[N+]([O-])CO | 2
- bromo: CCCC(=O)OCBr | CCCC(=O)O + OCBr | 4
- trifluoromethyl: CCCC(=O)OCC(F)(F)F | CCCC(=O)O + OCC(F)(F)F | 8
- methylthio: CCCC(=O)OCSC | CCCC(=O)O + CSCO | 8
- cyano: CCCC(=O)OCC#N | CCCC(=O)O + N#CCO | 10
- acetamido: CCCC(=O)OCNC(C)=O | CC(=O)NCO + CCCC(=O)O | 11
- amino: CCCC(=O)OCN | CCCC(=O)O + NCO | 15
- phenyl: CCCC(=O)OCc1ccccc1 | CCCC(=O)O + OCc1ccccc1 | 18
- dimethylamino: CCCC(=O)OCN(C)C | CCCC(=O)O + CN(C)CO | 19
- isopropyl: CCCC(=O)OCC(C)C | CC(C)CO + CCCC(=O)O | 19
- ethyl: CCCOC(=O)CCC | CCCC(=O)O + CCCO | 20
- H: CCCC(=O)OC | CCCC(=O)O + CO | 20